Conformers, computed (gas phase, atoms numbered as in the SMILES, hydrogens last, ±0.1 kcal/mol):

N[C@@]12CC[C@@H](Cc3ccc(CCO)cc3)C[C@H]1C[C@@H](C(=O)O)CC2:

conformer  shape                                                                                                                                                                                                                                                                  ΔE (kcal/mol)
1          H25-N1-C2-C3 62°; C4-C5-C6-C7 -61°; C5-C6-C7-C8 105°; C9-C10-C11-C12 84°; C10-C11-C12-O13 62°; N1 on C2 axial; C24 on C2 equatorial; C6 on C5 equatorial; C18 on C17 equatorial; N1 on C2 axial; C3 on C2 equatorial; C16 on C17 equatorial; C20 on C19 equatorial     0.00
2          H25-N1-C2-C3 -57°; C4-C5-C6-C7 -172°; C5-C6-C7-C8 79°; C9-C10-C11-C12 -82°; C10-C11-C12-O13 -62°; N1 on C2 axial; C24 on C2 equatorial; C6 on C5 equatorial; C18 on C17 equatorial; N1 on C2 axial; C3 on C2 equatorial; C16 on C17 equatorial; C20 on C19 equatorial  0.03
3          H25-N1-C2-C3 66°; C4-C5-C6-C7 64°; C5-C6-C7-C8 89°; C9-C10-C11-C12 94°; C10-C11-C12-O13 -62°; N1 on C2 axial; C24 on C2 equatorial; C6 on C5 equatorial; C18 on C17 equatorial; N1 on C2 axial; C3 on C2 equatorial; C16 on C17 equatorial; C20 on C19 equatorial      0.17
4          H25-N1-C2-C3 173°; C4-C5-C6-C7 -64°; C5-C6-C7-C8 100°; C9-C10-C11-C12 93°; C10-C11-C12-O13 -63°; N1 on C2 axial; C24 on C2 equatorial; C6 on C5 equatorial; C18 on C17 equatorial; N1 on C2 axial; C3 on C2 equatorial; C16 on C17 equatorial; C20 on C19 equatorial   0.39
5          H25-N1-C2-C3 -176°; C4-C5-C6-C7 -174°; C5-C6-C7-C8 76°; C9-C10-C11-C12 96°; C10-C11-C12-O13 68°; N1 on C2 axial; C24 on C2 equatorial; C6 on C5 equatorial; C18 on C17 equatorial; N1 on C2 axial; C3 on C2 equatorial; C16 on C17 equatorial; C20 on C19 equatorial   1.66

N[C@@]12CC[C@@H](Cc3ccc(CCO)cc3)C[C@H]1C[C@H](C(=O)O)CC2:

conformer  shape                                                                                                                                                                                                                                                               ΔE (kcal/mol)
1          H25-N1-C2-C3 -52°; C4-C5-C6-C7 63°; C5-C6-C7-C8 -91°; C9-C10-C11-C12 -95°; C10-C11-C12-O13 62°; N1 on C2 axial; C24 on C2 equatorial; C6 on C5 equatorial; C18 on C17 equatorial; N1 on C2 axial; C3 on C2 equatorial; C16 on C17 equatorial; C20 on C19 axial      0.00
2          H25-N1-C2-C3 -52°; C4-C5-C6-C7 60°; C5-C6-C7-C8 86°; C9-C10-C11-C12 80°; C10-C11-C12-O13 62°; N1 on C2 axial; C24 on C2 equatorial; C6 on C5 equatorial; C18 on C17 equatorial; N1 on C2 axial; C3 on C2 equatorial; C16 on C17 equatorial; C20 on C19 axial        0.04
3          H25-N1-C2-C3 -55°; C4-C5-C6-C7 62°; C5-C6-C7-C8 88°; C9-C10-C11-C12 -94°; C10-C11-C12-O13 178°; N1 on C2 axial; C24 on C2 equatorial; C6 on C5 equatorial; C18 on C17 equatorial; N1 on C2 axial; C3 on C2 equatorial; C16 on C17 equatorial; C20 on C19 axial      1.40
4          H25-N1-C2-C3 -176°; C4-C5-C6-C7 -176°; C5-C6-C7-C8 72°; C9-C10-C11-C12 82°; C10-C11-C12-O13 -176°; N1 on C2 axial; C24 on C2 equatorial; C6 on C5 equatorial; C18 on C17 equatorial; N1 on C2 axial; C3 on C2 equatorial; C16 on C17 equatorial; C20 on C19 axial   2.01
5          H25-N1-C2-C3 -53°; C4-C5-C6-C7 -175°; C5-C6-C7-C8 -105°; C9-C10-C11-C12 -20°; C10-C11-C12-O13 -58°; N1 on C2 axial; C24 on C2 equatorial; C6 on C5 equatorial; C18 on C17 equatorial; N1 on C2 axial; C3 on C2 equatorial; C16 on C17 equatorial; C20 on C19 axial  2.74